## Calculated isomers of C11H20O (isolated molecules, 298.15 K, from a machine-learned potential, ±0.5 kcal/mol)

isomer,relative enthalpy (kcal/mol)
CC(C)[C@@H]1CC[C@@H]([C@H]2CO2)CC1,29.3
OCC[C@@H]1CC[C@@H](C2CC2)CC1,26.6
OC[C@@H]1CC[C@@H](C2CCC2)CC1,24.0
C=CC[C@@H]1CC[C@@H](CCO)CC1,20.9
CC[C@@H]1CC[C@@H](CC(C)=O)CC1,0.0